## Geometry and vibrations (calculated, gas phase, Å, at the energy minimum)

### CP(C)c1nc(/N=C/S[C@@H]2NC[C@H]3CCCC[C@@H]3N2)n[nH]1, C13H23N6PS

44
CP(C)c1nc(/N=C/S[C@@H]2NC[C@H]3CCCC[C@@H]3N2)n[nH]1
H 3.818 1.394 1.825
C 3.303 2.355 1.936
H 0.735 1.646 -0.957
H -0.703 0.632 0.738
H 0.702 3.126 -0.006
H -3.062 -1.856 -5.606
C 1.843 2.098 2.284
H -0.392 -2.359 -3.797
C -3.155 -1.852 -4.521
H -3.783 -4.549 -1.301
H -0.621 -3.311 -5.288
H -2.574 -1.031 -4.104
N -0.256 1.138 1.497
H 0.223 -0.657 2.528
H 2.066 1.827 4.425
H -0.235 -4.129 -3.772
C -2.542 -3.031 -2.105
H 2.994 4.143 0.788
S -2.010 -0.131 3.134
H 2.232 0.352 3.481
H 1.333 3.061 2.416
H -3.482 -1.527 1.897
N -1.897 -2.035 -1.512
N -1.749 -1.305 0.761
H 1.670 0.420 0.979
C 1.236 2.184 -0.149
C 2.695 2.453 -0.506
C -0.775 -3.291 -4.209
H 2.754 3.056 -1.414
H -0.243 1.806 3.984
C -0.302 0.295 2.677
C 1.143 1.380 1.135
H 3.193 1.504 -0.725
N -3.231 -3.719 -1.175
C -2.248 -2.169 -0.208
N 0.272 0.944 3.834
H 4.477 3.295 0.383
H -4.206 -1.718 -4.269
C -2.484 -1.099 1.787
H 3.794 2.883 2.757
N -3.058 -3.191 0.053
C 3.426 3.149 0.639
C 1.671 1.288 3.563
P -2.569 -3.468 -3.875

Harmonic vibrations (cm^-1): 14, 25, 27, 42, 69, 80, 102, 131, 145, 160, 169, 197, 198, 210, 248, 255, 267, 281, 304, 317, 333, 345, 360, 383, 414, 420, 455, 480, 500, 525, 546, 566, 586, 597, 694, 716, 731, 765, 787, 798, 824, 839, 849, 857, 866, 873, 895, 897, 923, 925, 943, 959, 960, 980, 1008, 1024, 1037, 1047, 1060, 1072, 1086, 1104, 1129, 1138, 1152, 1171, 1186, 1191, 1228, 1237, 1252, 1272, 1284, 1302, 1312, 1316, 1327, 1331, 1338, 1343, 1356, 1362, 1371, 1380, 1385, 1393, 1401, 1412, 1434, 1462, 1470, 1474, 1480, 1485, 1486, 1492, 1492, 1496, 1502, 1505, 1510, 1523, 1626, 2895, 2986, 2999, 3012, 3020, 3024, 3027, 3028, 3036, 3038, 3064, 3073, 3076, 3083, 3085, 3087, 3129, 3130, 3135, 3138, 3478, 3479, 3657
Zero-point energy: 233.0 kcal/mol
Entropy at 298.15 K (vibrations below 60 cm^-1 counted as 60): 630.3 J/(mol K)
Rotational constants (GHz): 0.385, 0.121, 0.097

### CP(C)c1nc(/N=C/S[C@@H]2NC[C@H]3CCCC[C@H]3N2)n[nH]1, C13H23N6PS

44
CP(C)c1nc(/N=C/S[C@@H]2NC[C@H]3CCCC[C@H]3N2)n[nH]1
H -1.232 -4.875 5.968
C 2.076 2.565 -3.940
H 2.835 0.638 -3.325
H 0.423 4.013 -0.770
H 2.907 3.014 -4.484
H 1.485 2.017 -4.676
N -1.509 3.291 -0.617
H -0.211 2.055 0.412
H -0.657 0.182 -1.041
C -0.443 3.885 -1.424
C -0.049 3.050 -2.644
C -0.853 -4.139 5.259
H -1.638 -3.426 5.013
C -0.007 -3.564 2.695
N 1.075 -2.239 1.268
C 0.181 1.582 -2.254
H -1.733 -5.983 2.083
N -0.823 -2.544 2.470
H 1.930 -3.976 1.939
S -2.420 1.317 0.843
H 0.099 0.975 -3.160
H -2.578 -4.723 3.010
H 1.716 0.421 -1.265
H 1.800 4.167 -2.549
H 3.549 1.985 -2.466
C 1.602 1.407 -1.718
N -0.900 1.109 -1.378
N -0.554 -0.566 1.048
H -0.754 4.883 -1.736
H 1.792 2.135 -0.925
C 1.207 3.645 -3.307
C -1.097 1.963 -0.227
H -2.292 -6.332 3.721
N 1.121 -3.381 1.981
C 2.609 1.602 -2.866
H -0.021 -3.613 5.725
C -1.714 -0.155 1.401
C -0.121 -1.766 1.598
H -2.350 -0.704 2.095
H -0.885 3.074 -3.349
H -2.336 3.190 -1.199
C -1.880 -5.557 3.074
P -0.267 -5.019 3.762
H 0.918 4.396 -4.043

Harmonic vibrations (cm^-1): 12, 24, 30, 42, 69, 81, 99, 106, 131, 151, 188, 197, 202, 209, 224, 254, 259, 273, 283, 309, 326, 336, 348, 412, 421, 425, 456, 492, 508, 535, 552, 572, 592, 635, 694, 718, 731, 764, 767, 780, 802, 835, 838, 852, 867, 881, 895, 896, 923, 924, 946, 959, 970, 979, 1006, 1018, 1019, 1028, 1047, 1074, 1081, 1107, 1139, 1142, 1151, 1162, 1169, 1179, 1226, 1242, 1258, 1275, 1291, 1310, 1316, 1317, 1324, 1329, 1331, 1335, 1347, 1357, 1368, 1375, 1385, 1386, 1398, 1409, 1433, 1463, 1470, 1474, 1484, 1488, 1490, 1493, 1496, 1501, 1508, 1510, 1522, 1538, 1619, 3005, 3010, 3018, 3030, 3032, 3035, 3036, 3038, 3041, 3044, 3072, 3078, 3084, 3088, 3095, 3096, 3129, 3130, 3136, 3137, 3473, 3496, 3660
Zero-point energy: 233.2 kcal/mol
Entropy at 298.15 K (vibrations below 60 cm^-1 counted as 60): 633.2 J/(mol K)
Rotational constants (GHz): 0.576, 0.103, 0.091

### O=c1cc(-c2ccc(F)cc2)cc[nH]1, C11H8FNO

22
O=c1cc(-c2ccc(F)cc2)cc[nH]1
N 2.071 -1.272 2.504
H 2.663 -1.623 3.240
C -2.150 -0.101 -2.198
H -1.202 3.154 -2.169
H 0.846 -2.167 -0.466
C 0.450 -0.257 0.539
C -0.394 1.616 -0.886
C 0.720 0.489 1.650
O 1.856 0.621 3.738
H 0.287 1.467 1.795
H -1.354 -1.631 -0.936
C -1.306 -0.585 -1.206
H 2.289 -3.000 1.374
H 0.301 2.281 -0.393
C -0.424 0.265 -0.533
H -2.846 -0.745 -2.714
C -1.224 2.114 -1.881
C 1.571 0.011 2.719
F -2.897 1.717 -3.477
C -2.090 1.243 -2.516
C 1.815 -2.031 1.403
C 1.018 -1.567 0.413

Harmonic vibrations (cm^-1): 56, 68, 100, 173, 195, 269, 301, 369, 420, 425, 439, 492, 533, 552, 567, 627, 649, 704, 711, 736, 752, 783, 830, 834, 855, 885, 897, 951, 964, 982, 1006, 1031, 1038, 1115, 1123, 1180, 1221, 1265, 1272, 1276, 1304, 1325, 1358, 1425, 1453, 1509, 1554, 1578, 1638, 1658, 1674, 1749, 3192, 3195, 3214, 3217, 3218, 3218, 3236, 3616
Zero-point energy: 104.3 kcal/mol
Entropy at 298.15 K (vibrations below 60 cm^-1 counted as 60): 431.1 J/(mol K)
Rotational constants (GHz): 2.143, 0.324, 0.289

### C=C(CO/C=C/Cc1ccccc1)CC(=O)O, C14H16O3

33
C=C(CO/C=C/Cc1ccccc1)CC(=O)O
H 2.047 -1.951 -1.303
H -0.419 -1.585 0.501
H -3.098 0.133 -3.851
C -1.080 0.484 -2.083
H 3.111 0.875 0.774
H 2.729 3.187 1.544
C 0.135 1.662 3.100
C 0.988 2.687 2.696
H -0.722 1.936 0.727
C 0.999 -1.911 -1.033
C 0.359 0.358 2.668
C -1.709 -0.790 -2.562
C -1.337 0.790 -0.629
C 1.621 -1.344 1.302
H -1.443 1.331 -2.667
H -3.111 -1.715 -3.833
H -1.492 -2.210 -0.969
C -2.688 -0.790 -3.465
H -0.313 -0.432 2.978
C 1.432 0.059 1.827
H -0.699 1.876 3.754
H -1.585 -2.916 -2.584
H 1.503 -2.052 2.126
C 2.063 2.397 1.863
H 0.003 0.454 -2.217
O -0.609 1.843 -0.231
O -2.086 0.187 0.098
C 2.279 1.093 1.432
H 0.817 3.700 3.033
C -1.186 -2.085 -2.006
C 0.622 -1.647 0.220
O 0.235 -2.164 -2.128
H 2.635 -1.461 0.918

Harmonic vibrations (cm^-1): 31, 48, 59, 62, 84, 90, 100, 143, 182, 207, 242, 272, 285, 349, 364, 392, 405, 410, 486, 504, 520, 574, 587, 626, 628, 640, 685, 712, 720, 770, 802, 844, 861, 868, 900, 909, 931, 936, 953, 972, 985, 988, 1005, 1012, 1019, 1040, 1049, 1082, 1118, 1159, 1172, 1177, 1199, 1216, 1225, 1232, 1289, 1300, 1312, 1332, 1341, 1352, 1362, 1380, 1385, 1415, 1450, 1473, 1486, 1487, 1513, 1531, 1630, 1651, 1704, 1709, 1803, 3030, 3058, 3076, 3084, 3103, 3128, 3145, 3172, 3173, 3180, 3186, 3196, 3202, 3207, 3235, 3705
Zero-point energy: 171.0 kcal/mol
Entropy at 298.15 K (vibrations below 60 cm^-1 counted as 60): 539.2 J/(mol K)
Rotational constants (GHz): 0.846, 0.325, 0.273

### C=C[C@@H]1C[C@@H]1CC(=O)N1C[C@@H](O)[C@@H]2CCCC[C@@]21NO, C15H24N2O3

44
C=C[C@@H]1C[C@@H]1CC(=O)N1C[C@@H](O)[C@@H]2CCCC[C@@]21NO
C -1.826 0.125 -0.519
C 0.176 0.230 2.026
H -1.610 2.459 -3.813
N 1.219 0.261 -0.150
C 0.920 1.564 -3.844
C -1.542 1.613 -0.423
N -0.961 -0.766 0.046
C -1.362 -2.170 0.078
H 2.100 0.362 0.344
C 0.334 -0.540 0.705
H 0.839 2.361 -1.915
H 2.868 -1.771 1.576
O 1.571 -0.480 -1.319
H 1.159 0.632 3.890
H -1.188 -2.648 -0.892
H 0.406 1.336 -4.768
H -2.277 4.414 -2.386
H -3.057 2.088 -1.913
H -0.012 1.280 1.801
H -0.717 -0.156 2.520
H 1.236 -2.304 -0.044
H 2.059 -3.206 2.168
C -0.442 -2.774 1.130
H 0.737 -1.818 3.758
O -2.847 -0.275 -1.062
C -1.572 3.708 -1.976
C 0.838 -1.980 0.922
H -2.421 -2.255 0.305
H 1.972 1.322 -3.785
H 2.448 -1.505 3.968
C 0.284 2.148 -2.823
O -0.284 -4.172 1.027
H 1.158 0.031 -2.027
C -1.131 2.550 -2.848
H -0.850 -2.608 2.129
C 1.921 -2.140 1.980
C 1.618 -1.392 3.271
H -0.488 1.803 -0.250
H -0.810 4.140 -1.341
H 2.264 0.525 2.540
H 0.039 -4.369 0.144
C 1.363 0.079 2.973
C -2.037 2.326 -1.653
H -2.094 1.973 0.450

Harmonic vibrations (cm^-1): 33, 51, 70, 86, 90, 101, 132, 137, 157, 177, 204, 220, 235, 269, 284, 299, 303, 319, 335, 363, 371, 377, 406, 429, 438, 484, 496, 510, 521, 572, 584, 597, 656, 698, 706, 757, 796, 803, 827, 842, 854, 875, 888, 920, 924, 934, 938, 964, 996, 1002, 1013, 1019, 1028, 1032, 1044, 1046, 1063, 1067, 1086, 1098, 1103, 1130, 1140, 1155, 1174, 1184, 1194, 1206, 1215, 1239, 1248, 1256, 1262, 1270, 1298, 1305, 1324, 1327, 1332, 1352, 1357, 1369, 1375, 1379, 1387, 1394, 1404, 1421, 1426, 1445, 1464, 1475, 1484, 1487, 1492, 1496, 1505, 1506, 1515, 1522, 1681, 1703, 3011, 3015, 3017, 3032, 3032, 3038, 3046, 3073, 3079, 3081, 3087, 3101, 3129, 3134, 3139, 3145, 3152, 3168, 3194, 3229, 3233, 3486, 3722, 3814
Zero-point energy: 241.1 kcal/mol
Entropy at 298.15 K (vibrations below 60 cm^-1 counted as 60): 587.9 J/(mol K)
Rotational constants (GHz): 0.577, 0.229, 0.216

### C=C[C@@H]1C[C@@H]1CC(=O)N1C[C@H](O)[C@H]2CCCC[C@@]21NO, C15H24N2O3

44
C=C[C@@H]1C[C@@H]1CC(=O)N1C[C@H](O)[C@H]2CCCC[C@@]21NO
H 3.682 1.555 3.633
O 0.727 -1.013 -3.294
C -2.407 0.926 -0.158
H 1.107 -0.667 2.175
C 0.300 -0.892 -1.952
H -3.746 -0.681 0.292
N 0.140 0.748 -0.261
H 1.888 1.290 3.391
H 0.499 -1.820 -1.405
C 1.051 0.275 -1.316
H -2.474 1.340 0.843
H -1.235 0.448 -2.401
C 3.001 1.589 1.518
H -2.255 -1.694 -3.131
C -1.174 0.049 -0.325
C 2.883 1.260 2.969
H -2.277 -2.241 -1.448
C 0.544 1.471 0.804
O -0.135 1.579 1.829
H -4.463 -1.215 -1.994
N -1.251 -1.098 0.576
H -1.128 0.104 2.087
H 1.691 3.197 1.039
H 2.010 -0.024 -0.901
H -2.314 1.758 -0.860
H -0.327 -1.513 0.645
C 1.872 2.179 0.692
C -3.649 0.086 -0.476
C -3.595 -0.568 -1.859
O -1.604 -0.730 1.909
H 3.955 2.015 1.236
H 4.147 -0.236 1.926
H 2.187 2.237 -0.348
C 2.341 -2.101 1.285
H -4.532 0.722 -0.413
C -1.139 -0.448 -1.776
C -2.304 -1.362 -2.091
H 3.326 -2.376 0.930
H -3.660 0.211 -2.625
C 3.134 0.144 1.981
H 0.313 -1.790 -3.673
C 2.099 -0.894 1.803
H 1.567 -2.855 1.232
H 1.205 1.034 -2.086

Harmonic vibrations (cm^-1): 36, 50, 63, 90, 97, 126, 147, 159, 185, 192, 207, 225, 234, 238, 271, 292, 317, 325, 353, 356, 370, 400, 431, 441, 457, 482, 500, 516, 557, 585, 617, 654, 700, 709, 744, 760, 805, 806, 816, 844, 858, 875, 895, 896, 918, 923, 934, 961, 978, 987, 1010, 1032, 1037, 1046, 1048, 1056, 1079, 1084, 1091, 1105, 1118, 1129, 1143, 1155, 1170, 1183, 1192, 1217, 1227, 1233, 1245, 1253, 1264, 1286, 1292, 1307, 1321, 1326, 1342, 1354, 1360, 1362, 1364, 1372, 1381, 1391, 1411, 1430, 1444, 1467, 1473, 1482, 1484, 1493, 1499, 1502, 1507, 1508, 1518, 1535, 1677, 1682, 2996, 3016, 3016, 3034, 3044, 3049, 3052, 3058, 3079, 3099, 3105, 3110, 3123, 3136, 3141, 3144, 3148, 3157, 3165, 3226, 3237, 3471, 3512, 3845
Zero-point energy: 241.6 kcal/mol
Entropy at 298.15 K (vibrations below 60 cm^-1 counted as 60): 578.8 J/(mol K)
Rotational constants (GHz): 0.580, 0.266, 0.234